Enthalpies of isomers (calculated, isolated molecules, 298.15 K):

**C9H10O4 (±0.01 eV)**

isomer	ΔH relative to the lowest isomer listed (eV)
O=C(O)CC/C(O)=C/c1ccco1	0.000
O=C(O)CC/C(O)=C\c1ccco1	0.094

**C5H9BO4 (±0.02 eV)**

isomer	ΔH relative to the lowest isomer listed (eV)
CCC(=O)/C=C(\O)B(O)O	0.000
COC(=O)/C=C\CB(O)O	0.114
CCC(=O)CC(=O)B(O)O	0.272
O=C(/C=C\B(O)O)CCO	0.543
CC(=O)OBCCC(=O)O	1.116
C#CCC(O)(O)CB(O)O	1.287
CO[C@H](C=O)/C=C\B(O)O	1.353
OB(O)C/C(O)=C/[C@H]1CO1	1.379
C=CO[C@H](/C=C\O)B(O)O	1.564
OB(O)[C@H](O)/C=C/[C@@H]1CO1	1.948
C#CC[C@](O)(OC)B(O)O	2.134
C#CCOCOCB(O)O	2.678

**C5H7NO3 (±0.008 eV)**

isomer	ΔH relative to the lowest isomer listed (eV)
NC(=O)/C=C\[C@H](O)C=O	0.000
NC(=O)/C=C/[C@H](O)C=O	0.014

**C6H7ClN2OS (±0.02 eV)**

isomer	ΔH relative to the lowest isomer listed (eV)
CC(=O)N[C@H](Cl)c1ccns1	0.000
S=C(NCCl)Nc1ccco1	0.822
C[C@H](/C=C/Cl)Oc1nncs1	1.842